## Effects of one substituent (computed, isolated molecules, 298.15 K, ±0.5 kcal/mol)

### Bond dissociation enthalpy

substituent      molecule              product                       bond dissociation enthalpy (kcal/mol)
aminomethyl      NCc1ccnc(O)n1         NCc1[c]cnc(O)n1 + [H]         115.7
benzyl           Oc1nccc(Cc2ccccc2)n1  Oc1nc[c]c(Cc2ccccc2)n1 + [H]  115.8
cyclopropyl      Oc1nccc(C2CC2)n1      Oc1nc[c]c(C2CC2)n1 + [H]      115.8
trifluoromethyl  Oc1nccc(C(F)(F)F)n1   Oc1nc[c]c(C(F)(F)F)n1 + [H]   117.5
methoxycarbonyl  COC(=O)c1ccnc(O)n1    COC(=O)c1[c]cnc(O)n1 + [H]    117.5

### Deprotonation enthalpy

substituent     molecule                             product                                 deprotonation enthalpy (kcal/mol)
methylsulfonyl  CS(=O)(=O)C(O)CC(=O)C[N+](=O)[O-]    CS(=O)(=O)C([O-])CC(=O)C[N+](=O)[O-]    330.8
4-chlorophenyl  O=C(CC(O)c1ccc(Cl)cc1)C[N+](=O)[O-]  O=C(CC([O-])c1ccc(Cl)cc1)C[N+](=O)[O-]  341.9
chloromethyl    O=C(CC(O)CCl)C[N+](=O)[O-]           O=C(CC([O-])CCl)C[N+](=O)[O-]           343.9
hydroxymethyl   O=C(CC(O)CO)C[N+](=O)[O-]            O=C(CC([O-])CO)C[N+](=O)[O-]            344.6
H               O=C(CCO)C[N+](=O)[O-]                O=C(CC[O-])C[N+](=O)[O-]                352.4

### Proton affinity

substituent    molecule               product                    proton affinity (kcal/mol)
nitro          O=[N+]([O-])c1ccncc1S  O=[N+]([O-])c1cc[nH+]cc1S  209.9
acetoxy        CC(=O)Oc1ccncc1S       CC(=O)Oc1cc[nH+]cc1S       224.4
hydroxymethyl  OCc1ccncc1S            OCc1cc[nH+]cc1S            224.4
phenyl         Sc1cnccc1-c1ccccc1     Sc1c[nH+]ccc1-c1ccccc1     226.5
amino          Nc1ccncc1S             Nc1cc[nH+]cc1S             232.3